# Conformers, computed (gas phase, atoms numbered as in the SMILES, hydrogens last, from a machine-learned potential, ±0.4 kJ/mol)

## COc1ccc(CCCC=O)cc1

conformer,shape,energy above the lowest (kJ/mol)
1,C1-O2-C3-C4 -178°; C5-C6-C7-C8 -69°; C6-C7-C8-C9 -57°; C7-C8-C9-C10 -68°; C8-C9-C10-O11 -4°,0.00
2,C1-O2-C3-C4 -1°; C5-C6-C7-C8 -71°; C6-C7-C8-C9 -58°; C7-C8-C9-C10 -69°; C8-C9-C10-O11 -4°,0.59
3,C1-O2-C3-C4 1°; C5-C6-C7-C8 110°; C6-C7-C8-C9 -61°; C7-C8-C9-C10 -179°; C8-C9-C10-O11 -1°,1.57
4,C1-O2-C3-C4 0°; C5-C6-C7-C8 -85°; C6-C7-C8-C9 179°; C7-C8-C9-C10 -72°; C8-C9-C10-O11 -5°,2.26
5,C1-O2-C3-C4 0°; C5-C6-C7-C8 -94°; C6-C7-C8-C9 -179°; C7-C8-C9-C10 72°; C8-C9-C10-O11 6°,2.43

## CCc1ccc2c(C(N)=O)c[nH]c2c1

conformer,shape,energy above the lowest (kJ/mol)
1,C1-C2-C3-C4 74°; C6-C7-C8-N9 -14°; C7-C8-N9-H22 -169°,0.00
2,C1-C2-C3-C4 -72°; C6-C7-C8-N9 -14°; C7-C8-N9-H22 -169°,0.15
3,C1-C2-C3-C4 81°; C6-C7-C8-N9 167°; C7-C8-N9-H22 -171°,1.98
4,C1-C2-C3-C4 -76°; C6-C7-C8-N9 167°; C7-C8-N9-H22 -29°,1.99
5,C1-C2-C3-C4 144°; C6-C7-C8-N9 -14°; C7-C8-N9-H22 -24°,3.54

## c1noc([C@H](CC[C@H]2CCCCN2)O[C@H]2CCCCOC2)n1

conformer,shape,energy above the lowest (kJ/mol)
1,O3-C4-C5-C6 -81°; C4-C5-C6-C7 -63°; C5-C6-C7-C8 -125°; C6-C7-C8-C9 70°; C4-C5-O14-C15 -64°; C7 on C8 axial,0.00
2,O3-C4-C5-C6 -162°; C4-C5-C6-C7 67°; C5-C6-C7-C8 171°; C6-C7-C8-C9 59°; C4-C5-O14-C15 -125°; C7 on C8 axial,2.79
3,O3-C4-C5-C6 80°; C4-C5-C6-C7 -176°; C5-C6-C7-C8 -57°; C6-C7-C8-C9 179°; C4-C5-O14-C15 -66°,5.05
4,O3-C4-C5-C6 140°; C4-C5-C6-C7 -83°; C5-C6-C7-C8 61°; C6-C7-C8-C9 68°; C4-C5-O14-C15 -122°; C7 on C8 axial,6.41
5,O3-C4-C5-C6 -160°; C4-C5-C6-C7 176°; C5-C6-C7-C8 -86°; C6-C7-C8-C9 -76°; C4-C5-O14-C15 -74°; C7 on C8 axial; hydrogen bond N13-H···O20 2.21 Å,10.92

## c1noc([C@H](CC[C@H]2CCCCN2)O[C@@H]2CCCCOC2)n1

conformer,shape,energy above the lowest (kJ/mol)
1,O3-C4-C5-C6 57°; C4-C5-C6-C7 60°; C5-C6-C7-C8 -178°; C6-C7-C8-C9 68°; C4-C5-O14-C15 -88°; C7 on C8 equatorial,0.00
2,O3-C4-C5-C6 -158°; C4-C5-C6-C7 68°; C5-C6-C7-C8 174°; C6-C7-C8-C9 171°; C4-C5-O14-C15 -149°; C7 on C8 equatorial,2.04
3,O3-C4-C5-C6 -147°; C4-C5-C6-C7 69°; C5-C6-C7-C8 -172°; C6-C7-C8-C9 -57°; C4-C5-O14-C15 61°; C7 on C8 equatorial,10.05
4,O3-C4-C5-C6 60°; C4-C5-C6-C7 86°; C5-C6-C7-C8 -56°; C6-C7-C8-C9 -173°; C4-C5-O14-C15 -69°; C7 on C8 axial,10.13
5,O3-C4-C5-C6 -54°; C4-C5-C6-C7 -65°; C5-C6-C7-C8 78°; C6-C7-C8-C9 60°; C4-C5-O14-C15 -77°; C7 on C8 equatorial,12.94

## c1noc([C@H](CC[C@@H]2CCCCN2)O[C@H]2CCCCOC2)n1

conformer,shape,energy above the lowest (kJ/mol)
1,O3-C4-C5-C6 58°; C4-C5-C6-C7 56°; C5-C6-C7-C8 54°; C6-C7-C8-C9 179°; C4-C5-O14-C15 -64°; C7 on C8 equatorial,0.00
2,O3-C4-C5-C6 67°; C4-C5-C6-C7 171°; C5-C6-C7-C8 172°; C6-C7-C8-C9 -180°; C4-C5-O14-C15 -65°; C7 on C8 equatorial,0.28
3,O3-C4-C5-C6 -123°; C4-C5-C6-C7 -174°; C5-C6-C7-C8 -52°; C6-C7-C8-C9 -64°; C4-C5-O14-C15 -59°; C7 on C8 equatorial,1.72
4,O3-C4-C5-C6 -148°; C4-C5-C6-C7 63°; C5-C6-C7-C8 169°; C6-C7-C8-C9 58°; C4-C5-O14-C15 -66°; C7 on C8 equatorial,1.80
5,O3-C4-C5-C6 -63°; C4-C5-C6-C7 -56°; C5-C6-C7-C8 -66°; C6-C7-C8-C9 -144°; C4-C5-O14-C15 -102°; C7 on C8 equatorial; hydrogen bond N13-H···O14 2.28 Å,8.33

## c1noc([C@H](CC[C@@H]2CCCCN2)O[C@@H]2CCCCOC2)n1

conformer,shape,energy above the lowest (kJ/mol)
1,O3-C4-C5-C6 52°; C4-C5-C6-C7 55°; C5-C6-C7-C8 52°; C6-C7-C8-C9 176°; C4-C5-O14-C15 -71°; C7 on C8 equatorial,0.00
2,O3-C4-C5-C6 -147°; C4-C5-C6-C7 63°; C5-C6-C7-C8 175°; C6-C7-C8-C9 -176°; C4-C5-O14-C15 -69°; C7 on C8 equatorial,6.16
3,O3-C4-C5-C6 -169°; C4-C5-C6-C7 179°; C5-C6-C7-C8 -178°; C6-C7-C8-C9 67°; C4-C5-O14-C15 -128°; C7 on C8 equatorial,14.61
4,O3-C4-C5-C6 -152°; C4-C5-C6-C7 69°; C5-C6-C7-C8 -178°; C6-C7-C8-C9 67°; C4-C5-O14-C15 82°; C7 on C8 equatorial,17.26
5,O3-C4-C5-C6 61°; C4-C5-C6-C7 57°; C5-C6-C7-C8 178°; C6-C7-C8-C9 -172°; C4-C5-O14-C15 -64°,21.60